Tautomers (computed, gas phase, 298.15 K, machine-learned potential, ±1.9 kJ/mol):

{"tautomer_a": "O=C(O)C=COC=C(O)O", "tautomer_b": "O=C(O)C=COCC(=O)O", "delta_h_a_to_b_kj_per_mol": -98, "delta_g_a_to_b_kj_per_mol": -95}